Computed reaction thermochemistry (gas phase, 298.15 K, ±0.5 kcal/mol):

reaction,heat of reaction (kcal/mol),ΔG (kcal/mol)
CC(O)COO + ClCl → CC(O)C(Cl)OO + Cl,-32.5,-31.7
CC(O)COO + C → CC + OCCOO,7.1,6.1
CC(O)COO + ClCl → OOCC(O)CCl + Cl,-27.2,-26.9
CC(O)COO → CC=COO + O,11.4,0.0
CC(O)COO + CSC → CC(O)CO + CS(C)=O,-45.2,-44.7
CC(O)COO → C=CCOO + O,14.4,3.0
CC(O)COO → CC(O)C=O + O,-57.9,-68.4
CC(O)COO → CC(=O)COO + [H][H],15.4,6.7
O=S1(=O)CCC=C1O + ClCl → O=S1(=O)CC(Cl)C=C1O + Cl,-27.4,-27.0
O=S1(=O)CCC=C1O + O → O=S1(=O)CCC(O)C1O,-12.1,0.0
O=S1(=O)CCC=C1O + Cl → O=S1(=O)CCC(Cl)C1O,-14.1,-2.8
O=S1(=O)CCC=C1O + Br → O=S1(=O)CCCC1(O)Br,-16.5,-5.3
O=S1(=O)CCC=C1O + BrBr → O=S1(=O)CCC(Br)C1(O)Br,-24.6,-12.8
O=S1(=O)CCC=C1O + Br → O=S1(=O)CCC(Br)C1O,-15.8,-4.5
O=S1(=O)CCC=C1O + [H][H] → O=S1(=O)CCCC1O,-30.2,-21.2
O=S1(=O)CCC=C1O + O → O=S1(=O)CCCC1(O)O,-18.6,-6.8